# Calculated proton affinities (isolated molecules, 298.15 K, ±0.4 kcal/mol)

## N=CC=CCCl

{"ion_formed": "[NH2+]=CC=CCCl", "atom": "N", "proton_affinity_kcal_per_mol": 221.1}

## N=CC=CCN

{"ion_formed": "NCC=CC=[NH2+]", "atom": "N", "proton_affinity_kcal_per_mol": 230.3}
{"ion_formed": "N=CC=CC[NH3+]", "atom": "N", "proton_affinity_kcal_per_mol": 230.1}

## N=CC=CN

{"ion_formed": "NC=CC=[NH2+]", "atom": "N", "proton_affinity_kcal_per_mol": 235.8}
{"ion_formed": "N=CC=C[NH3+]", "atom": "N", "proton_affinity_kcal_per_mol": 211.0}

## N=CC=COC(F)(F)F

{"ion_formed": "[NH2+]=CC=COC(F)(F)F", "atom": "N", "proton_affinity_kcal_per_mol": 220.0}

## N=CC=C[N+](=O)[O-]

{"ion_formed": "[NH2+]=CC=C[N+](=O)[O-]", "atom": "N", "proton_affinity_kcal_per_mol": 206.2}

## N=CC=Cc1ccco1

{"ion_formed": "[NH2+]=CC=Cc1ccco1", "atom": "N", "proton_affinity_kcal_per_mol": 232.2}

## N=CC=Cc1cccs1

{"ion_formed": "[NH2+]=CC=Cc1cccs1", "atom": "N", "proton_affinity_kcal_per_mol": 231.9}

## NC(=O)C=CC=NF

{"ion_formed": "NC(=[OH+])C=CC=NF", "atom": "O", "proton_affinity_kcal_per_mol": 203.9}